A distorted molecule: computed positions (Å), displacements from the relaxed shape (Å), forces (meV/Å, ±9) and work on the way back, half of force times distance (meV); atoms in the order of the SMILES, hydrogens last

C=CC(=O)CCC(=O)CCO

23
positions, displacements, forces, work
C 1.136 -0.139 -3.924 -0.066 -0.096 -0.024 873 1958 5027 183
C 0.552 0.856 -3.021 0.012 0.073 0.067 1921 -4002 -3089 238
C 0.621 0.615 -1.517 0.023 -0.002 0.095 -3837 5121 -4994 286
O 1.205 -0.227 -1.022 -0.026 0.049 0.062 3848 -5310 2908 90
C -0.213 1.578 -0.767 -0.036 -0.042 0.023 -2147 2701 -3442 58
C -0.111 1.313 0.600 -0.119 -0.063 -0.094 4144 3632 8414 756
C -0.539 0.024 1.158 0.030 -0.015 0.051 -2329 -1836 -1787 67
O -1.595 -0.436 0.678 0.012 -0.071 0.060 1094 536 750 -10
C 0.247 -0.820 2.140 0.077 -0.084 -0.025 -18797 6709 7833 1103
C -0.481 -2.005 2.494 0.040 0.030 -0.035 -1274 -3935 731 97
O -1.797 -1.842 3.076 0.010 -0.028 -0.002 -1080 1896 -2408 30
H 1.190 0.098 -4.964 0.024 0.027 0.009 -182 -320 -498 9
H 1.900 -0.944 -3.419 0.110 -0.095 0.065 -2325 1917 -1482 267
H -0.029 1.652 -3.497 0.031 0.057 -0.021 174 -161 589 8
H -1.309 1.544 -1.139 -0.078 0.008 -0.073 1637 -286 466 82
H 0.091 2.650 -1.055 -0.052 0.025 0.021 -218 -1514 509 8
H 1.050 1.531 1.078 -0.010 0.106 0.110 -2338 -1053 -1880 148
H -0.436 2.202 1.360 0.084 0.061 0.091 -447 -1963 -1885 164
H 0.238 -0.044 3.125 -0.039 0.051 0.080 262 -2014 -2158 143
H 1.028 -0.856 1.870 -0.150 0.064 0.089 18781 -1538 -6175 1733
H 0.133 -2.497 3.308 0.079 0.063 0.019 -888 -17 -1037 45
H -0.656 -2.712 1.600 -0.075 -0.037 -0.047 867 969 1231 79
H -2.399 -1.403 2.320 -0.058 0.061 -0.038 2262 -1490 2375 156

Sum of the work: 5741 meV. Energy above the relaxed shape: 5329 meV